Relaxed molecules: calculated positions (Å); atoms in the order of the SMILES, hydrogens last

C[C@H](CS(C)(=O)=O)O[N+](=O)[O-]:

Bonds of each atom but hydrogen, with their lengths:
C1: C2 1.510, H12 1.089, H13 1.089, H14 1.086
C2: C1 1.510, C3 1.527, O8 1.450, H15 1.088
C3: C2 1.527, S4 1.781, H16 1.090, H17 1.088
S4: C3 1.781, C5 1.765, O6 1.434, O7 1.431
C5: S4 1.765, H18 1.088, H19 1.085, H20 1.085
O6: S4 1.434
O7: S4 1.431
O8: C2 1.450, N9 1.401
N9: O8 1.401, O10 1.210, O11 1.196
O10: N9 1.210
O11: N9 1.196

Angles: C1–C2–C3 113°, C1–C2–O8 104°, C3–C2–O8 110°, C2–C3–S4 113°, C3–S4–C5 104°, C3–S4–O6 108°, C3–S4–O7 107°, C5–S4–O6 108°, C5–S4–O7 108°, O6–S4–O7 120°, C2–O8–N9 114°, O8–N9–O10 118°, O8–N9–O11 113°, O10–N9–O11 129°

{"atoms": ["C", "C", "C", "S", "C", "O", "O", "O", "N", "O", "O", "H", "H", "H", "H", "H", "H", "H", "H", "H"],
 "positions": [[1.906, 1.301, 0.109], [0.962, 0.135, 0.278], [-0.462, 0.569, 0.616], [-1.471, 0.844, -0.826], [-1.871, -0.783, -1.382], [-0.653, 1.469, -1.825], [-2.677, 1.474, -0.383], [1.514, -0.621, 1.385], [1.022, -1.928, 1.492], [0.229, -2.301, 0.658], [1.47, -2.521, 2.429], [1.962, 1.878, 1.031], [1.528, 1.938, -0.689], [2.901, 0.951, -0.15], [0.978, -0.501, -0.605], [-0.472, 1.522, 1.145], [-0.984, -0.169, 1.221], [-2.471, -0.638, -2.278], [-2.447, -1.289, -0.614], [-0.963, -1.33, -1.615]]}

N#Cc1ccc([C@H]2C[C@@H]2C(F)F)cc1:

Bonds of each atom but hydrogen, with their lengths:
N1: C2 1.159
C2: N1 1.159, C3 1.433
C3: C2 1.433, C4 1.396, C14 1.394
C4: C3 1.396, C5 1.385, H15 1.081
C5: C4 1.385, C6 1.398, H16 1.082
C6: C5 1.398, C7 1.481, C13 1.396
C7: C6 1.481, C8 1.509, C9 1.509, H17 1.082
C8: C7 1.509, C9 1.493, H18 1.080, H19 1.079
C9: C7 1.509, C8 1.493, C10 1.491, H20 1.081
C10: C9 1.491, F11 1.361, F12 1.361, H21 1.089
F11: C10 1.361
F12: C10 1.361
C13: C6 1.396, C14 1.387, H22 1.081
C14: C3 1.394, C13 1.387, H23 1.080

Angles: N1–C2–C3 180°, C2–C3–C4 120°, C2–C3–C14 120°, C4–C3–C14 120°, C3–C4–C5 120°, C4–C5–C6 121°, C5–C6–C7 122°, C5–C6–C13 119°, C7–C6–C13 119°, C6–C7–C8 121°, C6–C7–C9 120°, C8–C7–C9 59°, C7–C8–C9 60°, C7–C9–C8 60°, C7–C9–C10 119°, C8–C9–C10 120°, C9–C10–F11 111°, C9–C10–F12 110°, F11–C10–F12 107°, C6–C13–C14 121°, C3–C14–C13 120°

{"atoms": ["N", "C", "C", "C", "C", "C", "C", "C", "C", "C", "F", "F", "C", "C", "H", "H", "H", "H", "H", "H", "H", "H", "H"],
 "positions": [[1.981, 3.485, -4.008], [1.52, 2.831, -3.17], [0.952, 2.022, -2.132], [0.802, 0.647, -2.322], [0.256, -0.133, -1.316], [-0.15, 0.438, -0.106], [-0.735, -0.371, 0.988], [-1.592, -1.579, 0.7], [-0.222, -1.763, 1.263], [-0.053, -2.21, 2.675], [-1.049, -1.715, 3.459], [-0.132, -3.567, 2.746], [0.005, 1.814, 0.069], [0.55, 2.605, -0.931], [1.113, 0.199, -3.255], [0.144, -1.196, -1.481], [-1.023, 0.193, 1.865], [-1.747, -1.844, -0.335], [-2.43, -1.751, 1.358], [0.551, -2.131, 0.603], [0.896, -1.913, 3.119], [-0.306, 2.269, 0.999], [0.667, 3.669, -0.787]]}